Effects of one substituent (computed, isolated molecules)

**Length of the C-S bond**

substituent: molecule; length of the C-S bond (Å)
- nitro: CC(C)c1cccc(S(=O)(=O)NC[N+](=O)[O-])c1; 1.757
- cyano: CC(C)c1cccc(S(=O)(=O)NCC#N)c1; 1.758
- chloro: CC(C)c1cccc(S(=O)(=O)NCCl)c1; 1.758
- hydroxy: CC(C)c1cccc(S(=O)(=O)NCO)c1; 1.759
- bromo: CC(C)c1cccc(S(=O)(=O)NCBr)c1; 1.760
- fluoro: CC(C)c1cccc(S(=O)(=O)NCF)c1; 1.760
- methylsulfonyl: CC(C)c1cccc(S(=O)(=O)NCS(C)(=O)=O)c1; 1.760
- ethynyl: C#CCNS(=O)(=O)c1cccc(C(C)C)c1; 1.762
- carboxy: CC(C)c1cccc(S(=O)(=O)NCC(=O)O)c1; 1.762
- formyl: CC(C)c1cccc(S(=O)(=O)NCC=O)c1; 1.763
- trifluoromethyl: CC(C)c1cccc(S(=O)(=O)NCC(F)(F)F)c1; 1.763
- methoxycarbonyl: COC(=O)CNS(=O)(=O)c1cccc(C(C)C)c1; 1.763
- mercapto: CC(C)c1cccc(S(=O)(=O)NCS)c1; 1.764
- methylthio: CSCNS(=O)(=O)c1cccc(C(C)C)c1; 1.764
- carbamoyl: CC(C)c1cccc(S(=O)(=O)NCC(N)=O)c1; 1.765
- methoxy: COCNS(=O)(=O)c1cccc(C(C)C)c1; 1.765
- vinyl: C=CCNS(=O)(=O)c1cccc(C(C)C)c1; 1.765
- hydroxymethyl: CC(C)c1cccc(S(=O)(=O)NCCO)c1; 1.765
- acetyl: CC(=O)CNS(=O)(=O)c1cccc(C(C)C)c1; 1.765
- tert-butyl: CC(C)c1cccc(S(=O)(=O)NCC(C)(C)C)c1; 1.765
- methyl: CCNS(=O)(=O)c1cccc(C(C)C)c1; 1.765
- amino: CC(C)c1cccc(S(=O)(=O)NCN)c1; 1.765
- isopropyl: CC(C)CNS(=O)(=O)c1cccc(C(C)C)c1; 1.765
- ethyl: CCCNS(=O)(=O)c1cccc(C(C)C)c1; 1.765
- H: CNS(=O)(=O)c1cccc(C(C)C)c1; 1.765
- cyclopropyl: CC(C)c1cccc(S(=O)(=O)NCC2CC2)c1; 1.766
- dimethylamino: CC(C)c1cccc(S(=O)(=O)NCN(C)C)c1; 1.766
- acetoxy: CC(=O)OCNS(=O)(=O)c1cccc(C(C)C)c1; 1.766
- aminomethyl: CC(C)c1cccc(S(=O)(=O)NCCN)c1; 1.767
- acetamido: CC(=O)NCNS(=O)(=O)c1cccc(C(C)C)c1; 1.769

- acetoxy: COC(=O)CS(=O)(=O)NCOC(C)=O; 1.777
- methylsulfonyl: COC(=O)CS(=O)(=O)NCS(C)(=O)=O; 1.778
- bromo: COC(=O)CS(=O)(=O)NCBr; 1.780
- chloro: COC(=O)CS(=O)(=O)NCCl; 1.781
- acetyl: COC(=O)CS(=O)(=O)NCC(C)=O; 1.781
- fluoro: COC(=O)CS(=O)(=O)NCF; 1.781
- trifluoromethyl: COC(=O)CS(=O)(=O)NCC(F)(F)F; 1.781
- cyano: COC(=O)CS(=O)(=O)NCC#N; 1.784
- methoxy: COCNS(=O)(=O)CC(=O)OC; 1.784
- nitro: COC(=O)CS(=O)(=O)NC[N+](=O)[O-]; 1.785
- amino: COC(=O)CS(=O)(=O)NCN; 1.785
- mercapto: COC(=O)CS(=O)(=O)NCS; 1.785
- ethynyl: C#CCNS(=O)(=O)CC(=O)OC; 1.786
- phenyl: COC(=O)CS(=O)(=O)NCc1ccccc1; 1.788
- vinyl: C=CCNS(=O)(=O)CC(=O)OC; 1.788
- methylthio: COC(=O)CS(=O)(=O)NCSC; 1.790
- tert-butyl: COC(=O)CS(=O)(=O)NCC(C)(C)C; 1.791
- H: CNS(=O)(=O)CC(=O)OC; 1.791
- dimethylamino: COC(=O)CS(=O)(=O)NCN(C)C; 1.791
- isopropyl: COC(=O)CS(=O)(=O)NCC(C)C; 1.791
- methyl: CCNS(=O)(=O)CC(=O)OC; 1.791
- ethyl: CCCNS(=O)(=O)CC(=O)OC; 1.791
- cyclopropyl: COC(=O)CS(=O)(=O)NCC1CC1; 1.793
- benzyl: COC(=O)CS(=O)(=O)NCCc1ccccc1; 1.794
- aminomethyl: COC(=O)CS(=O)(=O)NCCN; 1.796
- carboxy: COC(=O)CS(=O)(=O)NCC(=O)O; 1.797
- methoxycarbonyl: COC(=O)CNS(=O)(=O)CC(=O)OC; 1.798
- formyl: COC(=O)CS(=O)(=O)NCC=O; 1.798
- hydroxymethyl: COC(=O)CS(=O)(=O)NCCO; 1.799
- carbamoyl: COC(=O)CS(=O)(=O)NCC(N)=O; 1.799
- hydroxy: COC(=O)CS(=O)(=O)NCO; 1.803
- acetamido: COC(=O)CS(=O)(=O)NCNC(C)=O; 1.809

**Length of the C:C bond**

substituent: molecule; length of the C:C bond (Å)
- fluoro: Oc1nc(F)c[nH]1; 1.357
- trifluoromethyl: Oc1nc(C(F)(F)F)c[nH]1; 1.359
- hydroxy: Oc1c[nH]c(O)n1; 1.359
- chloro: Oc1nc(Cl)c[nH]1; 1.359
- bromo: Oc1nc(Br)c[nH]1; 1.359
- hydroxymethyl: OCc1c[nH]c(O)n1; 1.359
- H: Oc1ncc[nH]1; 1.360
- nitro: O=[N+]([O-])c1c[nH]c(O)n1; 1.361
- carboxy: O=C(O)c1c[nH]c(O)n1; 1.361
- carbamoyl: NC(=O)c1c[nH]c(O)n1; 1.361
- methylsulfonyl: CS(=O)(=O)c1c[nH]c(O)n1; 1.361
- methyl: Cc1c[nH]c(O)n1; 1.361
- aminomethyl: NCc1c[nH]c(O)n1; 1.361
- isopropyl: CC(C)c1c[nH]c(O)n1; 1.361
- ethyl: CCc1c[nH]c(O)n1; 1.361
- benzyl: Oc1nc(Cc2ccccc2)c[nH]1; 1.362
- acetamido: CC(=O)Nc1c[nH]c(O)n1; 1.362
- acetoxy: CC(=O)Oc1c[nH]c(O)n1; 1.363
- mercapto: Oc1nc(S)c[nH]1; 1.363
- cyclopropyl: Oc1nc(C2CC2)c[nH]1; 1.363
- tert-butyl: CC(C)(C)c1c[nH]c(O)n1; 1.363
- methoxy: COc1c[nH]c(O)n1; 1.363
- methylthio: CSc1c[nH]c(O)n1; 1.363
- amino: Nc1c[nH]c(O)n1; 1.364
- methoxycarbonyl: COC(=O)c1c[nH]c(O)n1; 1.365
- cyano: N#Cc1c[nH]c(O)n1; 1.365
- acetyl: CC(=O)c1c[nH]c(O)n1; 1.366
- ethynyl: C#Cc1c[nH]c(O)n1; 1.366
- vinyl: C=Cc1c[nH]c(O)n1; 1.367
- formyl: O=Cc1c[nH]c(O)n1; 1.367
- phenyl: Oc1nc(-c2ccccc2)c[nH]1; 1.367
- dimethylamino: CN(C)c1c[nH]c(O)n1; 1.369